# Enthalpies of homolysis of C=CN1CCOCC1, computed (gas phase, 298.15 K, ±0.5 kcal/mol)

bond	radicals formed	enthalpy of homolysis (kcal/mol)
C-N	vinyl radical ([CH]=C) + C1COCC[N]1	96.4
C-H	[CH]=CN1CCOCC1 + hydrogen atom ([H])	112.4
C-H	C=[C]N1CCOCC1 + hydrogen atom ([H])	107.5
C-H	C=CN1[CH]COCC1 + hydrogen atom ([H])	92.2
C-H	C=CN1C[CH]OCC1 + hydrogen atom ([H])	97.1